Conformers of CO/C(=C/[P@@](C)CC#N)c1nc(OCCO)c(C)cc1OC, computed (isolated molecules, atoms numbered as in the SMILES, hydrogens last, ±0.4 kJ/mol)

conformer,shape,relative energy (kJ/mol)
1,C1-O2-C3-C4 -6°; C3-C4-P5-C6 113°; C4-P5-C7-C8 -48°; O2-C3-C10-N11 129°; N11-C12-O13-C14 5°,0.0
2,C1-O2-C3-C4 0°; C3-C4-P5-C6 129°; C4-P5-C7-C8 73°; O2-C3-C10-N11 -107°; N11-C12-O13-C14 -2°; hydrogen bond O16-H···N9 2.02 Å,0.4
3,C1-O2-C3-C4 7°; C3-C4-P5-C6 160°; C4-P5-C7-C8 -178°; O2-C3-C10-N11 -134°; N11-C12-O13-C14 -5°,2.6
4,C1-O2-C3-C4 1°; C3-C4-P5-C6 132°; C4-P5-C7-C8 -168°; O2-C3-C10-N11 88°; N11-C12-O13-C14 -2°; hydrogen bond O16-H···N11 1.90 Å,7.5
5,C1-O2-C3-C4 -3°; C3-C4-P5-C6 -156°; C4-P5-C7-C8 -45°; O2-C3-C10-N11 141°; N11-C12-O13-C14 -3°,13.5